Effects of one substituent, computed (gas phase, 298.15 K, ±0.5 kcal/mol)

Bond dissociation enthalpy:

| substituent | molecule | product | bond dissociation enthalpy (kcal/mol) |
| --- | --- | --- | --- |
| tert-butyl | CC(C)(C)c1ccncc1O | CC(C)(C)c1c[c]ncc1O + [H] | 108.5 |
| cyclopropyl | Oc1cnccc1C1CC1 | Oc1cn[c]cc1C1CC1 + [H] | 108.2 |
| carboxy | O=C(O)c1ccncc1O | O=C(O)c1c[c]ncc1O + [H] | 109.3 |
| methylthio | CSc1ccncc1O | CSc1c[c]ncc1O + [H] | 108.3 |
| aminomethyl | NCc1ccncc1O | NCc1c[c]ncc1O + [H] | 108.2 |
| vinyl | C=Cc1ccncc1O | C=Cc1c[c]ncc1O + [H] | 108.6 |
| methylsulfonyl | CS(=O)(=O)c1ccncc1O | CS(=O)(=O)c1c[c]ncc1O + [H] | 109.2 |
| methoxy | COc1ccncc1O | COc1c[c]ncc1O + [H] | 107.7 |

| substituent | molecule | product | bond dissociation enthalpy (kcal/mol) |
| --- | --- | --- | --- |
| methyl | CCNS(=O)(=O)c1cccc(C(C)(C)C)c1 | CC[N]S(=O)(=O)c1cccc(C(C)(C)C)c1 + [H] | 102.7 |
| ethynyl | C#CCNS(=O)(=O)c1cccc(C(C)(C)C)c1 | C#CC[N]S(=O)(=O)c1cccc(C(C)(C)C)c1 + [H] | 102.8 |
| chloro | CC(C)(C)c1cccc(S(=O)(=O)NCCl)c1 | CC(C)(C)c1cccc(S(=O)(=O)[N]CCl)c1 + [H] | 105.3 |
| vinyl | C=CCNS(=O)(=O)c1cccc(C(C)(C)C)c1 | C=CC[N]S(=O)(=O)c1cccc(C(C)(C)C)c1 + [H] | 101.5 |
| fluoro | CC(C)(C)c1cccc(S(=O)(=O)NCF)c1 | CC(C)(C)c1cccc(S(=O)(=O)[N]CF)c1 + [H] | 105.1 |
| methoxy | COCNS(=O)(=O)c1cccc(C(C)(C)C)c1 | COC[N]S(=O)(=O)c1cccc(C(C)(C)C)c1 + [H] | 102.7 |
| H | CNS(=O)(=O)c1cccc(C(C)(C)C)c1 | C[N]S(=O)(=O)c1cccc(C(C)(C)C)c1 + [H] | 100.9 |
| formyl | CC(C)(C)c1cccc(S(=O)(=O)NCC=O)c1 | CC(C)(C)c1cccc(S(=O)(=O)[N]CC=O)c1 + [H] | 104.6 |

Proton affinity:

| substituent | molecule | product | proton affinity (kcal/mol) |
| --- | --- | --- | --- |
| ethynyl | C#CCSCC=C | C#CC[SH+]CC=C | 199.0 |
| tert-butyl | C=CCSCC(C)(C)C | C=CC[SH+]CC(C)(C)C | 206.0 |
| H | C=CCSC | C=CC[SH+]C | 200.9 |
| vinyl | C=CCSCC=C | C=CC[SH+]CC=C | 203.5 |
| aminomethyl | C=CCSCCN | C=CC[SH+]CCN | 209.3 |
| cyano | C=CCSCC#N | C=CC[SH+]CC#N | 186.5 |
| amino | C=CCSCN | C=CC[SH+]CN | 203.8 |
| formyl | C=CCSCC=O | C=CC[SH+]CC=O | 198.7 |